Calculated enthalpies of isomers of C13H12O2 (gas phase, 298.15 K, ±3 kJ/mol)

isomer: enthalpy above the lowest of these (kJ/mol)
- C#CCCC(=O)C(=O)Cc1ccccc1: 72.8
- CC#CCC(=O)C(=O)Cc1ccccc1: 60.5
- C#C/C(O)=C/C(=O)Cc1ccc(C)cc1: 53.6
- C#CC/C(O)=C/C(=O)Cc1ccccc1: 49.1
- COc1ccc([C@@H]2C=CC=CC2=O)cc1: 0.0